## Reaction thermochemistry, computed (isolated molecules, 298.15 K, machine-learned potential, ±0.6 kcal/mol)

| reaction | reaction enthalpy (kcal/mol) |
| --- | --- |
| N#CCC#CCC=O + C#N (hydrogen cyanide) → N#CCC#CCC(O)C#N | -14.5 |
| O=[N+]([O-])C=CC1CO1 + O (water) → O=[N+]([O-])CC(O)C1CO1 | -11.6 |
| CC(N)C(F)F + ClCl (chlorine) → CC(N)C(F)(F)Cl + Cl (hydrogen chloride) | -31.0 |
| C=Cc1nc(CO)co1 + Br (hydrogen bromide) → CC(Br)c1nc(CO)co1 | -14.5 |